Wheel of single atoms of H, Na and O, Na9H9O9, calculated:

Start (Å):
O 4.68 0.05 -0.09
H 4.22 1.48 0.01
Na 3.43 2.88 0.03
O 2.37 3.96 0.06
H 0.81 4.45 0.03
Na -0.81 4.48 0.04
O -2.33 4.04 -0.10
H -3.42 2.82 0.05
Na -4.14 1.50 0.01
O -4.60 -0.07 0.08
H -4.15 -1.55 -0.04
Na -3.47 -2.98 0.08
O -2.38 -3.86 -0.08
H -0.86 -4.44 0.02
Na 0.77 -4.43 -0.07
O 2.31 -4.06 -0.03
H 3.42 -2.85 0.01
Na 4.23 -1.49 0.05
O -3.12 -0.11 0.09
H -1.49 0.02 -0.03
Na 0.00 -0.02 0.06
O 1.53 -0.08 0.01
H 3.11 -0.01 0.04
Na 0.02 -3.11 0.12
O 0.01 -1.47 0.07
H 0.02 1.47 0.02
Na -0.01 3.14 0.03

Relaxed: Na9H9O9
Energy released: 73.0 eV, ±2%